# Enthalpies of isomers, computed (gas phase, 298.15 K)

## C9H17NOS (±0.01 eV)

isomer	ΔH relative to the lowest isomer listed (eV)
CS[C@H]1CCC[C@@H](NC(C)=O)C1	0.000
CS[C@H]1CCC[C@H](NC(C)=O)C1	0.043

## C15H13NO (±0.03 eV)

isomer	ΔH relative to the lowest isomer listed (eV)
COc1ccc(-c2c[nH]c3ccccc23)cc1	0.000
N#Cc1ccc([C@H](CO)c2ccccc2)cc1	0.126
N#CC[C@H](Oc1ccccc1)c1ccccc1	0.374
CO[C@H](c1ccccc1)c1ccc(C#N)cc1	0.502
N#Cc1ccc(COCc2ccccc2)cc1	0.532
O=C[C@H](/C=C/c1ccncc1)c1ccccc1	0.792
C=C/C=C(/C(=C)C)C(=O)c1ccc(C#N)cc1	1.515
C=C/C=C(\C(=O)C(=C)C)c1ccc(C#N)cc1	1.529
CC#C[C@H]1CC[C@@H](c2ccc(C#N)cc2)C1=O	1.591
C=C/C=C(\CC=C)C(=O)c1ccc(C#N)cc1	1.696
C=C/C=C(/C(=O)c1ccc(C#N)cc1)C1CC1	1.988
C#CC/C=C\O[C@H](C=C)c1ccc(C#N)cc1	3.425